Reaction thermochemistry, calculated (isolated molecules, 298.15 K, machine-learned potential, ±3 kJ/mol)

reaction: type; heat of reaction (kJ/mol)
BCc1ccco1 + O[N+](=O)[O-] ⇌ BCc1cc([N+](=O)[O-])co1 + O: nitration of the aromatic ring with nitric acid; -114.8
BCc1ccco1 + ClCl ⇌ BCc1occc1Cl + Cl: chlorination of the aromatic ring; -111.5
BCc1ccco1 + O[N+](=O)[O-] ⇌ BCc1ccc([N+](=O)[O-])o1 + O: nitration of the aromatic ring with nitric acid; -109.0
BCc1cccs1 + ClCl ⇌ BCc1cc(Cl)cs1 + Cl: chlorination of the aromatic ring; -114.6
BCc1cccs1 + ClCl ⇌ BC(Cl)c1cccs1 + Cl: chlorination of a saturated carbon; -113.8
BCc1cccs1 + O[N+](=O)[O-] ⇌ BCc1ccc([N+](=O)[O-])s1 + O: nitration of the aromatic ring with nitric acid; -109.0
BCc1cccs1 + C ⇌ BC + Cc1cccs1: exchange of groups with methane; 8.4
BCc1ccncc1 + ClCl ⇌ BC(Cl)c1ccncc1 + Cl: chlorination of a saturated carbon; -111.9
BCc1ccncc1 + ClCl ⇌ BCc1ccnc(Cl)c1 + Cl: chlorination of the aromatic ring; -128.6
BCc1ccncc1 + C ⇌ BC + Cc1ccncc1: exchange of groups with methane; 3.7
BCc1ccncc1 + ClCl ⇌ BCc1ccncc1Cl + Cl: chlorination of the aromatic ring; -131.1